## Computed reaction energies (isolated molecules, 298.15 K, ±0.03 eV)

reaction,type,ΔH (eV)
CP(C)CC(F)[SiH3] + ClCl → CP(CCl)CC(F)[SiH3] + Cl,chlorination of a saturated carbon,-1.192
CP(C)CC(F)[SiH3] + C → CC(F)[SiH3] + CP(C)C,exchange of groups with methane,0.069
CP(C)CC(F)[SiH3] + ClCl → CP(C)CC(F)([SiH3])Cl + Cl,chlorination of a saturated carbon,-1.382
CP(C)CC(F)[SiH3] + C → CCP(C)C + FC[SiH3],exchange of groups with methane,0.272
CS(=O)(=O)C(F)CCN + C → CC(F)S(C)(=O)=O + CCN,exchange of groups with methane,0.162
CS(=O)(=O)C(F)CCN + C → CCC(F)S(C)(=O)=O + CN,exchange of groups with methane,0.247
CS(=O)(=O)C(F)CCN + ClCl → CS(=O)(=O)C(F)C(Cl)CN + Cl,chlorination of a saturated carbon,-1.162
CS(=O)(=O)C(F)CCN + ClCl → NCCC(F)S(=O)(=O)CCl + Cl,chlorination of a saturated carbon,-0.918
CS(=O)C(F)CC#N + O → CS(=O)C(F)CC(N)=O,addition of water to the C≡N bond,-0.920
CS(=O)C(F)CC#N + ClCl → CS(=O)C(F)(Cl)CC#N + Cl,chlorination of a saturated carbon,-1.238
CS(=O)C(F)CC#N + ClCl → N#CCC(F)S(=O)CCl + Cl,chlorination of a saturated carbon,-1.033
CS(=O)C(F)CC#N + C → CC#N + CC(F)S(C)=O,exchange of groups with methane,-0.105
CS(=O)C(F)C[N+](=O)[O-] + C → CC[N+](=O)[O-] + CS(=O)CF,exchange of groups with methane,0.159
CS(=O)C(F)C[N+](=O)[O-] + ClCl → CS(=O)C(F)(Cl)C[N+](=O)[O-] + Cl,chlorination of a saturated carbon,-1.158
CS(=O)C(F)C[N+](=O)[O-] + C → CC(F)S(C)=O + C[N+](=O)[O-],exchange of groups with methane,-0.027
CS(=O)C(F)C[N+](=O)[O-] + ClCl → CS(=O)C(F)C(Cl)[N+](=O)[O-] + Cl,chlorination of a saturated carbon,-0.958
CSC(F)CS(C)(=O)=O + OO → CS(=O)C(F)CS(C)(=O)=O + O,oxidation of the sulfur atom with hydrogen peroxide,-2.084
CSC(F)CS(C)(=O)=O + ClCl → CS(=O)(=O)CC(F)SCCl + Cl,chlorination of a saturated carbon,-1.127
CSC(F)CS(C)(=O)=O + C → CS(C)(=O)=O + CSC(C)F,exchange of groups with methane,0.047
CSC(F)CS(C)(=O)=O + C → CCS(C)(=O)=O + CSCF,exchange of groups with methane,0.220
CSCC(F)CC#N + ClCl → CSC(Cl)C(F)CC#N + Cl,chlorination of a saturated carbon,-1.142
CSCC(F)CC#N + ClCl → N#CCC(F)CSCCl + Cl,chlorination of a saturated carbon,-1.180
CSCC(F)CC#N + OO → CS(=O)CC(F)CC#N + O,oxidation of the sulfur atom with hydrogen peroxide,-2.227
CSCC(F)CC#N + C → CC#N + CSCC(C)F,exchange of groups with methane,0.015
C[Si](C)(C)C(F)CC1CC1 + [H][H] → CC(C)CC(F)[Si](C)(C)C,opening of the three-membered ring with hydrogen,-1.625
C[Si](C)(C)C(F)CC1CC1 + C → CC(F)[Si](C)(C)C + CC1CC1,exchange of groups with methane,0.136
C[Si](C)(C)C(F)CC1CC1 + [H][H] → CCCCC(F)[Si](C)(C)C,opening of the three-membered ring with hydrogen,-1.563
C[Si](C)(C)C(F)CC1CC1 + ClCl → C[Si](C)(C)C(F)CC1CC1Cl + Cl,chlorination of a saturated carbon,-1.221
C[Si](C)(C)CC(F)c1ccccc1 + O[N+](=O)[O-] → C[Si](C)(C)CC(F)c1ccc([N+](=O)[O-])cc1 + O,nitration of the aromatic ring with nitric acid,-1.311
C[Si](C)(C)CC(F)c1ccccc1 + C → CC(F)c1ccccc1 + C[Si](C)(C)C,exchange of groups with methane,0.072
C[Si](C)(C)CC(F)c1ccccc1 + ClCl → C[Si](C)(C)CC(F)(Cl)c1ccccc1 + Cl,chlorination of a saturated carbon,-1.364
C[Si](C)(C)CC(F)c1ccccc1 + ClCl → C[Si](C)(CCl)CC(F)c1ccccc1 + Cl,chlorination of a saturated carbon,-1.145
Cc1ccc(C(C)F)cc1 + O[N+](=O)[O-] → Cc1ccc(C(C)F)cc1[N+](=O)[O-] + O,nitration of the aromatic ring with nitric acid,-1.247
Cc1ccc(C(C)F)cc1 + ClCl → CC(F)c1ccc(CCl)cc1 + Cl,chlorination of a saturated carbon,-1.183
Cc1ccc(C(C)F)cc1 + ClCl → Cc1ccc(C(F)CCl)cc1 + Cl,chlorination of a saturated carbon,-1.162
Cc1ccc(C(C)F)cc1 + ClCl → Cc1ccc(C(C)F)cc1Cl + Cl,chlorination of the aromatic ring,-1.313
Cc1ccc(CC(F)OC(F)(F)F)cc1 + C → CCc1ccc(C)cc1 + FCOC(F)(F)F,exchange of groups with methane,0.420
Cc1ccc(CC(F)OC(F)(F)F)cc1 + ClCl → Cc1ccc(CC(F)OC(F)(F)F)c(Cl)c1 + Cl,chlorination of the aromatic ring,-1.308
Cc1ccc(CC(F)OC(F)(F)F)cc1 + ClCl → FC(Cc1ccc(CCl)cc1)OC(F)(F)F + Cl,chlorination of a saturated carbon,-1.170
Cc1ccc(CC(F)OC(F)(F)F)cc1 + O[N+](=O)[O-] → Cc1ccc(CC(F)OC(F)(F)F)c([N+](=O)[O-])c1 + O,nitration of the aromatic ring with nitric acid,-1.251
FC(Br)CC1CCC1 → FC=CC1CCC1 + Br,loss of hydrogen bromide,0.746
FC(Br)CC1CCC1 + Cl → FC(Cl)CC1CCC1 + Br,exchange of bromine for chlorine,0.032
FC(Br)CC1CCC1 + ClCl → FC(Br)CC1CCC1Cl + Cl,chlorination of a saturated carbon,-1.400
FC(Br)CC1CCC1 + C → CCC1CCC1 + FCBr,exchange of groups with methane,0.386
FC(CBr)c1ccncc1 + N → NCC(F)c1ccncc1 + Br,exchange of bromine for amino,0.108
FC(CBr)c1ccncc1 + ClCl → FC(CBr)c1ccnc(Cl)c1 + Cl,chlorination of the aromatic ring,-1.320
FC(CBr)c1ccncc1 + ClCl → FC(Cl)(CBr)c1ccncc1 + Cl,chlorination of a saturated carbon,-1.291
FC(CBr)c1ccncc1 + Cl → FC(CCl)c1ccncc1 + Br,exchange of bromine for chlorine,0.099